**Calculated electron affinities of radicals (isolated molecules, 298.15 K, ±0.5 kcal/mol)**

radical,anion,electron affinity (kcal/mol)
CC1COCC[C]1C#N,CC1COCC[C-]1C#N,34.6
CN1COCC([NH])C1,CN1COCC([NH-])C1,27.1
C=C(C)C=C[O],C=C(C)C=C[O-],43.3
CO[CH]C(=O)C(C)=O,CO[CH-]C(=O)C(C)=O,45.1
[CH2]C(=O)C(=O)COC,[CH2-]C(=O)C(=O)COC,57.1
O=C(OC[S])C(O)CO,O=C(OC[S-])C(O)CO,68.1
O=C(OCS)[C](O)CO,O=C(OCS)[C-](O)CO,44.3
[O]C(CO)C(=O)OCS,O=C(OCS)C([O-])CO,69.5
[O]CC(O)C(=O)OCS,O=C(OCS)C(O)C[O-],64.9